# Conformers, calculated (isolated molecules, atoms numbered as in the SMILES, hydrogens last, ±0.004 eV)

## CC(=O)N[C@@H]1N[C@@H]1[S@@](C)=O

conformer: shape, energy above the lowest (eV)
- 1: C1-C2-N4-C5 175°; C2-N4-C5-N6 -132°; N6-C7-S8-C9 -145°; hydrogen bond N4-H···O10 1.99 Å, 0.000
- 2: C1-C2-N4-C5 179°; C2-N4-C5-N6 -134°; N6-C7-S8-C9 -145°; hydrogen bond N4-H···O10 1.99 Å, 0.003
- 3: C1-C2-N4-C5 177°; C2-N4-C5-N6 -124°; N6-C7-S8-C9 -155°; hydrogen bond N4-H···O10 1.98 Å, 0.024
- 4: C1-C2-N4-C5 175°; C2-N4-C5-N6 -120°; N6-C7-S8-C9 -156°; hydrogen bond N4-H···O10 1.98 Å, 0.031

## CC(=O)N[C@@H]1N[C@@H]1[S@](C)=O

- 1: C1-C2-N4-C5 175°; C2-N4-C5-N6 -128°; N6-C7-S8-C9 81°; hydrogen bond N4-H···O10 2.04 Å, 0.000
- 2: C1-C2-N4-C5 179°; C2-N4-C5-N6 -131°; N6-C7-S8-C9 82°; hydrogen bond N4-H···O10 2.04 Å, 0.004
- 3: C1-C2-N4-C5 174°; C2-N4-C5-N6 -127°; N6-C7-S8-C9 81°; hydrogen bond N4-H···O10 2.04 Å, 0.005
- 4: C1-C2-N4-C5 175°; C2-N4-C5-N6 -114°; N6-C7-S8-C9 58°; hydrogen bond N4-H···O10 1.95 Å, 0.020
- 5: C1-C2-N4-C5 -174°; C2-N4-C5-N6 153°; N6-C7-S8-C9 -162°, 0.118

## CC(=O)N[C@@H]1N[C@H]1[S@](C)=O

- 1: C1-C2-N4-C5 -177°; C2-N4-C5-N6 151°; N6-C7-S8-C9 142°; hydrogen bond N6-H···O10 2.30 Å, 0.000
- 2: C1-C2-N4-C5 -13°; C2-N4-C5-N6 -87°; N6-C7-S8-C9 145°, 0.176
- 3: C1-C2-N4-C5 6°; C2-N4-C5-N6 169°; N6-C7-S8-C9 144°; hydrogen bond N6-H···O10 2.30 Å, 0.182
- 4: C1-C2-N4-C5 -178°; C2-N4-C5-N6 33°; N6-C7-S8-C9 -78°; hydrogen bond N6-H···O3 2.16 Å, 0.196

## NCC(=O)CO

- 1: H7-N1-C2-C3 57°; N1-C2-C3-O4 -2°; C2-C3-C5-O6 179°; C3-C5-O6-H13 1°; hydrogen bond O6-H···O4 2.03 Å, 0.000
- 2: H7-N1-C2-C3 156°; N1-C2-C3-O4 -22°; C2-C3-C5-O6 172°; C3-C5-O6-H13 7°; hydrogen bond O6-H···O4 2.04 Å, 0.029
- 3: H7-N1-C2-C3 -160°; N1-C2-C3-O4 -162°; C2-C3-C5-O6 175°; C3-C5-O6-H13 3°; hydrogen bond O6-H···O4 2.01 Å, 0.047
- 4: H7-N1-C2-C3 168°; N1-C2-C3-O4 128°; C2-C3-C5-O6 -13°; C3-C5-O6-H13 54°; hydrogen bond O6-H···N1 2.05 Å, 0.083
- 5: H7-N1-C2-C3 64°; N1-C2-C3-O4 4°; C2-C3-C5-O6 -7°; C3-C5-O6-H13 -86°, 0.162

## CS(=O)(=O)c1ccc(CO)nn1

- 1: C1-S2-C5-C6 -144°; C7-C8-C9-O10 -179°; C8-C9-O10-H20 -1°; hydrogen bond O10-H···N11 2.00 Å, 0.000
- 2: C1-S2-C5-C6 -164°; C7-C8-C9-O10 178°; C8-C9-O10-H20 2°; hydrogen bond O10-H···N11 2.00 Å, 0.004
- 3: C1-S2-C5-C6 142°; C7-C8-C9-O10 -2°; C8-C9-O10-H20 179°, 0.031
- 4: C1-S2-C5-C6 146°; C7-C8-C9-O10 26°; C8-C9-O10-H20 77°, 0.045

## C[C@@H](CO)c1nccnn1

- 1: C1-C2-C3-O4 56°; C2-C3-O4-H17 65°; C1-C2-C5-N6 74°; hydrogen bond O4-H···N10 2.10 Å, 0.000
- 2: C1-C2-C3-O4 -176°; C2-C3-O4-H17 -72°; C1-C2-C5-N6 60°; hydrogen bond O4-H···N10 2.16 Å, 0.005
- 3: C1-C2-C3-O4 -162°; C2-C3-O4-H17 -50°; C1-C2-C5-N6 -173°; hydrogen bond O4-H···N6 2.04 Å, 0.068
- 4: C1-C2-C3-O4 -178°; C2-C3-O4-H17 -174°; C1-C2-C5-N6 -70°, 0.106
- 5: C1-C2-C3-O4 -177°; C2-C3-O4-H17 -166°; C1-C2-C5-N6 106°, 0.108